Enthalpies of isomers, calculated (isolated molecules, 298.15 K)

**C9H14O (±0.8 kJ/mol)**

isomer	ΔH relative to the lowest isomer listed (kJ/mol)
O=C[C@H]1CC[C@H]1C1CCC1	2
O=C[C@H]1CC[C@@H]1C1CCC1	0

**C16H18N2O (±3 kJ/mol)**

isomer	ΔH relative to the lowest isomer listed (kJ/mol)
C[C@H](/N=C/c1cccc(CN)c1)Oc1ccccc1	117
O[C@H](c1ccccn1)[C@H]1CCc2cccnc2CC1	46
C[C@H](c1ccccc1)c1ccccc1NC(=O)CN	0

**C7H12N4O (±2 kJ/mol)**

isomer	ΔH relative to the lowest isomer listed (kJ/mol)
COc1nnc(N(C)C)nc1C	30
CC(=O)NN1CCN(C#N)CC1	29
CC(C)(N)c1c[nH]c(/C=N\O)n1	13
CCc1cnc(NCCO)nn1	0

**C7H10F2O (±0.8 kJ/mol)**

isomer	ΔH relative to the lowest isomer listed (kJ/mol)
COC/C=C\C=C/C(F)F	16
COC/C=C\C=C\C(F)F	7
COC/C=C/C=C\C(F)F	5
COC/C=C/C=C/C(F)F	0

**C13H24N4O3S2 (±1.3 kJ/mol)**

isomer	ΔH relative to the lowest isomer listed (kJ/mol)
CN(C)[C@H]1N[C@H](S(C)(=O)=O)C[C@H]1/C=N\[C@H]1CS[C@@H](/C=N\O)C1	23
CN(C)[C@H]1N[C@H](S(C)(=O)=O)C[C@H]1/C=N\[C@H]1CS[C@H](/C=N\O)C1	17
CN(C)[C@H]1N[C@H](S(C)(=O)=O)C[C@H]1/C=N/[C@@H]1CS[C@H](/C=N\O)C1	3
CN(C)[C@H]1N[C@H](S(C)(=O)=O)C[C@@H]1/C=N/[C@H]1CS[C@H](/C=N/O)C1	0

**C6H9F3O4 (±2 kJ/mol)**

isomer	ΔH relative to the lowest isomer listed (kJ/mol)
CO[C@](O)(C[C@@H]1CO1)OC(F)(F)F	182
COC[C@H](O)C(=O)COC(F)(F)F	156
COCCC(=O)[C@H](O)OC(F)(F)F	125
COC(=O)[C@](O)(CC(F)(F)F)OC	71
CO[C@](O)(COC(C)=O)C(F)(F)F	67
COC(=O)C[C@](O)(OC)C(F)(F)F	66
CO[C@](O)(CCC(=O)O)C(F)(F)F	30
CC(=O)O[C@H](O)[C@H](O)CC(F)(F)F	0